## Acidities (computed, gas phase, 298.15 K, ±3 kJ/mol)

### COC(=O)c1cc2cccc(F)c2[nH]1

| ion formed | atom | deprotonation enthalpy (kJ/mol) |
| --- | --- | --- |
| COC(=O)c1cc2cccc(F)c2[n-]1 | N | 1427.4 |

### COC(=O)c1cc2cccc([N+](=O)[O-])c2[nH]1

| ion formed | atom | deprotonation enthalpy (kJ/mol) |
| --- | --- | --- |
| COC(=O)c1cc2cccc([N+](=O)[O-])c2[n-]1 | N | 1421.3 |

### COC(=O)c1cc2ccccc2[nH]1

| ion formed | atom | deprotonation enthalpy (kJ/mol) |
| --- | --- | --- |
| COC(=O)c1cc2ccccc2[n-]1 | N | 1444.0 |

### COC(=O)c1cccc2cc(C#N)[nH]c12

| ion formed | atom | deprotonation enthalpy (kJ/mol) |
| --- | --- | --- |
| COC(=O)c1cccc2cc(C#N)[n-]c12 | N | 1406.9 |

### COC(=O)c1cccc2cc(C(C)=O)[nH]c12

| ion formed | atom | deprotonation enthalpy (kJ/mol) |
| --- | --- | --- |
| COC(=O)c1cccc2cc(C(C)=O)[n-]c12 | N | 1436.0 |
| [CH2-]C(=O)c1cc2cccc(C(=O)OC)c2[nH]1 | C | 1485.0 |

### COC(=O)c1cccc2cc(C(C)C)[nH]c12

| ion formed | atom | deprotonation enthalpy (kJ/mol) |
| --- | --- | --- |
| COC(=O)c1cccc2cc(C(C)C)[n-]c12 | N | 1465.8 |